Conformers, computed (isolated molecules, atoms numbered as in the SMILES, hydrogens last, machine-learned potential, ±0.004 eV)

OC[C@H]1CC[C@@H](c2cccs2)C1:

| conformer | shape | ΔE (eV) |
| --- | --- | --- |
| 1 | H13-O1-C2-C3 178°; O1-C2-C3-C4 -56°; C5-C6-C7-C8 77° | 0.000 |
| 2 | H13-O1-C2-C3 -60°; O1-C2-C3-C4 64°; C5-C6-C7-C8 116° | 0.006 |
| 3 | H13-O1-C2-C3 64°; O1-C2-C3-C4 179°; C5-C6-C7-C8 -125° | 0.010 |
| 4 | H13-O1-C2-C3 180°; O1-C2-C3-C4 179°; C5-C6-C7-C8 -127° | 0.012 |
| 5 | H13-O1-C2-C3 178°; O1-C2-C3-C4 62°; C5-C6-C7-C8 62° | 0.032 |

CS[C@H](/C=N/O)Nc1cnnnc1C#N:

| conformer | shape | ΔE (eV) |
| --- | --- | --- |
| 1 | C1-S2-C3-C4 66°; S2-C3-C4-N5 -115°; C4-N5-O6-H21 178°; S2-C3-N7-C8 -66°; C3-N7-C8-C9 -5° | 0.000 |
| 2 | C1-S2-C3-C4 65°; S2-C3-C4-N5 -112°; C4-N5-O6-H21 178°; S2-C3-N7-C8 -50°; C3-N7-C8-C9 155° | 0.097 |
| 3 | C1-S2-C3-C4 -168°; S2-C3-C4-N5 126°; C4-N5-O6-H21 -179°; S2-C3-N7-C8 -165°; C3-N7-C8-C9 4° | 0.130 |
| 4 | C1-S2-C3-C4 -164°; S2-C3-C4-N5 -117°; C4-N5-O6-H21 179°; S2-C3-N7-C8 -170°; C3-N7-C8-C9 13° | 0.137 |

CCOc1nc2c([nH]1)[C@]1(C#N)CC[C@H](O)C[C@H]1CCS2:

| conformer | shape | ΔE (eV) |
| --- | --- | --- |
| 1 | C1-C2-O3-C4 79°; C2-O3-C4-N5 5°; C13-C14-O15-H32 179°; C7 on C9 equatorial; C10 on C9 axial; O15 on C14 axial; C18 on C17 equatorial | 0.000 |
| 2 | C1-C2-O3-C4 80°; C2-O3-C4-N5 2°; C13-C14-O15-H32 178°; C7 on C9 equatorial; C10 on C9 axial; O15 on C14 axial; C18 on C17 equatorial | 0.036 |
| 3 | C1-C2-O3-C4 179°; C2-O3-C4-N5 1°; C13-C14-O15-H32 66°; C7 on C9 equatorial; C10 on C9 axial; O15 on C14 axial; C18 on C17 equatorial | 0.039 |
| 4 | C1-C2-O3-C4 -79°; C2-O3-C4-N5 -3°; C13-C14-O15-H32 67°; C7 on C9 equatorial; C10 on C9 axial; O15 on C14 axial; C18 on C17 equatorial | 0.044 |
| 5 | C1-C2-O3-C4 -179°; C2-O3-C4-N5 1°; C13-C14-O15-H32 -82°; C7 on C9 equatorial; C10 on C9 axial; O15 on C14 axial; C18 on C17 equatorial | 0.117 |